## Conformers (calculated, gas phase, atoms numbered as in the SMILES, hydrogens last, from a machine-learned potential, ±0.1 kcal/mol)

### CC(=O)C/C(=N\O)c1ccc([N+](=O)[O-])cc1

conformer	shape	relative energy (kcal/mol)
1	C1-C2-C4-C5 -69°; C2-C4-C5-N6 95°; C5-N6-O7-H22 177°; C4-C5-C8-C9 -163°; C10-C11-N12-O13 -2°	0.00
2	C1-C2-C4-C5 140°; C2-C4-C5-N6 -76°; C5-N6-O7-H22 178°; C4-C5-C8-C9 147°; C10-C11-N12-O13 -1°	0.66

### CC(=O)C/C(=N/O)c1ccco1

conformer	shape	relative energy (kcal/mol)
1	C1-C2-C4-C5 33°; C2-C4-C5-N6 -113°; C5-N6-O7-H18 179°; C4-C5-C8-C9 -179°	0.00
2	C1-C2-C4-C5 -165°; C2-C4-C5-N6 -112°; C5-N6-O7-H18 -180°; C4-C5-C8-C9 -176°	0.39

### CC(=O)C/C(=N\O)c1ccco1

conformer	shape	relative energy (kcal/mol)
1	C1-C2-C4-C5 51°; C2-C4-C5-N6 -104°; C5-N6-O7-H18 -177°; C4-C5-C8-C9 -2°	0.00
2	C1-C2-C4-C5 -67°; C2-C4-C5-N6 101°; C5-N6-O7-H18 177°; C4-C5-C8-C9 5°	0.03
3	C1-C2-C4-C5 -30°; C2-C4-C5-N6 -69°; C5-N6-O7-H18 -179°; C4-C5-C8-C9 176°	0.53
4	C1-C2-C4-C5 35°; C2-C4-C5-N6 -99°; C5-N6-O7-H18 -177°; C4-C5-C8-C9 -179°	0.55